## Dissociation curves (calculated, isolated molecules, molecules kept rigid in the shapes that they have in contact, zero with the same shapes far apart, from a machine-learned potential, ±0.4 kJ/mol)

### C/C=N/N and O (water), N···H

distance (Å): energy (kJ/mol)
1.59: -7.5
1.79: -25.4
1.99: -29.2
2.19: -27.2
2.39: -23.3
2.69: -17.2
2.99: -12.3
3.49: -7.1
3.99: -4.2
4.99: -1.7
5.99: -0.8
7.99: -0.3

### c1ccncc1 (pyridine) and OC=O, N···H

1.33: -15.3
1.53: -50.8
1.73: -58.3
1.93: -54.3
2.13: -46.6
2.43: -34.5
2.73: -24.8
3.23: -14.3
3.73: -8.6
4.73: -3.5
5.73: -1.6
7.73: -0.5

### O (water) and CC(C)C (isobutane), O···C

2.98: -1.2
3.18: -5.4
3.38: -6.3
3.58: -5.8
3.78: -4.9
4.08: -3.5
4.38: -2.5
4.88: -1.3
5.38: -0.7
6.38: -0.3
7.38: -0.1
9.38: 0.0